Tautomeric equilibria (calculated, isolated molecules, 298.15 K, machine-learned potential, ±1.7 kJ/mol):

tautomer A: tautomer B | ΔH (A to B) (kJ/mol) | ΔG (A to B) (kJ/mol)
- CC(O)=NC1CCN=N1: CC(=O)NC1CCN=N1 | -40.0 | -41.4
- C=C(O)NC1CCN=N1: CC(=O)NC1CCN=N1 | -101.5 | -102.2
- COC(O)=C1CCN=N1: COC(=O)C1CCN=N1 | -73.3 | -71.9
- COC(=O)C1=NNCC1: COC(=O)C1CCN=N1 | 14.2 | 13.8
- C#CC1CNN=N1: C#CC1CN=NN1 | -4.4 | -4.3